**Geometry, calculated (gas phase, Å, at the energy minimum)**

**C1CC[C@@H]2OCNC[C@@H]2OC1, C8H15NO2**

Rotational constants (GHz): 2.062, 0.913, 0.720

26
C1CC[C@@H]2OCNC[C@@H]2OC1 C8H15NO2
H 1.567 -3.187 0.328
H 1.746 -1.858 1.464
C -0.903 2.695 0.311
H 1.362 -1.471 -1.543
H -2.002 1.549 1.538
H 0.337 1.276 -1.525
H -0.702 -2.567 -0.199
H 2.900 -1.497 -0.720
H -0.518 -2.677 1.554
C 0.388 0.888 -0.495
C -0.811 -0.047 -0.335
C -0.223 -2.107 0.674
H -1.007 3.105 -0.701
O -0.752 -0.806 0.861
O 0.322 1.985 0.407
N -2.060 1.894 0.587
H -0.829 3.508 1.028
C 1.743 0.237 -0.248
H -0.831 -0.728 -1.195
H -2.277 1.155 -1.335
C 1.286 -2.147 0.516
C -2.102 0.763 -0.330
H 2.494 0.803 -0.798
H -2.935 0.113 -0.071
C 1.846 -1.250 -0.586
H 1.963 0.372 0.812

**C1CC[C@@H]2OCNC[C@H]2OC1, C8H15NO2**

Rotational constants (GHz): 2.064, 0.885, 0.670

26
C1CC[C@@H]2OCNC[C@H]2OC1 C8H15NO2
C -0.166 -0.758 0.196
C 0.650 1.522 -1.663
H 1.763 0.330 -3.089
H 0.255 2.687 0.113
H 1.219 2.366 -2.053
H -2.065 0.362 2.490
C 0.404 -0.982 -2.123
H -0.820 0.342 3.769
H 0.891 -1.030 0.313
H -1.407 0.954 0.313
H -0.804 -2.683 0.933
H -0.143 -1.003 -3.064
H -0.347 1.580 -2.106
C -1.029 0.099 2.731
C 1.337 0.225 -2.089
C 0.570 1.676 -0.146
H 1.567 1.539 0.280
H 0.987 -1.907 -2.053
O -0.154 0.906 1.957
H 2.178 0.038 -1.418
C -1.026 -1.631 1.101
N -0.869 -1.310 2.515
H 0.048 -1.595 2.837
H -2.070 -1.468 0.824
C -0.363 0.714 0.563
O -0.607 -0.974 -1.131